Vibrations, calculated (isolated molecules, harmonic)

CN(C)[C@H]1CNC[C@H](/N=C/c2cnncn2)C[C@@H]1Cl, C12H19ClN6:

Harmonic vibrations (cm^-1): 23, 26, 38, 59, 74, 92, 132, 139, 178, 188, 230, 244, 248, 275, 280, 288, 319, 340, 362, 369, 376, 416, 430, 443, 502, 510, 556, 584, 617, 654, 709, 762, 771, 804, 840, 877, 888, 894, 934, 936, 978, 991, 992, 998, 1014, 1064, 1069, 1078, 1082, 1085, 1114, 1127, 1136, 1151, 1164, 1183, 1190, 1203, 1230, 1240, 1252, 1274, 1287, 1312, 1324, 1328, 1331, 1338, 1359, 1369, 1376, 1390, 1400, 1413, 1426, 1448, 1468, 1474, 1481, 1488, 1494, 1496, 1504, 1508, 1519, 1534, 1568, 1600, 1700, 2946, 2965, 2979, 2980, 2994, 3050, 3051, 3054, 3065, 3069, 3081, 3101, 3106, 3116, 3118, 3129, 3208, 3219, 3571
Zero-point energy: 836 kJ/mol
Entropy at 298.15 K (vibrations below 60 cm^-1 counted as 60): 578.1 J/(mol K)
Rotational constants (GHz): 0.887, 0.125, 0.118

CN(C)[C@H]1CNC[C@H](/N=C\c2cnncn2)C[C@H]1Cl, C12H19ClN6:

Harmonic vibrations (cm^-1): 16, 43, 48, 72, 87, 114, 125, 164, 177, 195, 230, 246, 267, 274, 281, 324, 326, 349, 358, 383, 405, 408, 445, 482, 490, 575, 606, 627, 672, 700, 722, 765, 782, 804, 827, 845, 885, 904, 906, 919, 930, 959, 963, 986, 1002, 1012, 1043, 1048, 1065, 1072, 1096, 1122, 1133, 1141, 1157, 1175, 1202, 1229, 1247, 1258, 1263, 1269, 1275, 1290, 1316, 1321, 1337, 1354, 1359, 1373, 1381, 1388, 1405, 1414, 1440, 1447, 1472, 1474, 1479, 1489, 1496, 1503, 1507, 1519, 1532, 1536, 1562, 1591, 1689, 2926, 2945, 2951, 3032, 3056, 3062, 3078, 3086, 3089, 3093, 3093, 3100, 3118, 3132, 3132, 3155, 3192, 3207, 3555
Zero-point energy: 838 kJ/mol
Entropy at 298.15 K (vibrations below 60 cm^-1 counted as 60): 566.7 J/(mol K)
Rotational constants (GHz): 0.637, 0.179, 0.167

CN(C)[C@H]1CNCC[C@@]1(O)NC(=O)n1ncnn1, C9H17N7O2:

Harmonic vibrations (cm^-1): 37, 45, 58, 65, 106, 126, 175, 182, 191, 219, 242, 253, 266, 293, 313, 338, 343, 380, 415, 426, 496, 512, 515, 520, 556, 615, 670, 689, 705, 720, 780, 783, 817, 831, 894, 901, 911, 949, 971, 1000, 1009, 1034, 1040, 1066, 1079, 1087, 1104, 1121, 1137, 1154, 1172, 1186, 1193, 1198, 1213, 1225, 1246, 1254, 1281, 1305, 1316, 1334, 1335, 1356, 1362, 1386, 1417, 1429, 1439, 1450, 1479, 1484, 1486, 1491, 1494, 1497, 1504, 1509, 1514, 1521, 1525, 1809, 2962, 2974, 2978, 3000, 3061, 3069, 3072, 3082, 3090, 3093, 3114, 3129, 3164, 3298, 3496, 3537, 3741
Zero-point energy: 768 kJ/mol
Entropy at 298.15 K (vibrations below 60 cm^-1 counted as 60): 541.6 J/(mol K)
Rotational constants (GHz): 0.778, 0.272, 0.226

CN(C)[C@H]1CNCCc2c(Cc3ocnc3P(C)C)cccc21, C18H26N3OP:

Harmonic vibrations (cm^-1): 18, 37, 41, 62, 70, 79, 94, 118, 129, 154, 180, 196, 201, 216, 223, 228, 246, 253, 270, 274, 320, 328, 334, 344, 367, 378, 392, 401, 434, 460, 466, 500, 522, 566, 584, 631, 635, 662, 690, 693, 714, 725, 734, 766, 787, 805, 817, 837, 855, 858, 867, 890, 914, 918, 932, 948, 952, 959, 976, 987, 993, 1008, 1042, 1045, 1066, 1071, 1105, 1120, 1130, 1133, 1148, 1173, 1184, 1185, 1193, 1218, 1225, 1233, 1240, 1248, 1259, 1284, 1292, 1311, 1316, 1327, 1328, 1342, 1350, 1359, 1375, 1384, 1385, 1410, 1442, 1462, 1470, 1470, 1474, 1482, 1483, 1488, 1493, 1497, 1499, 1501, 1507, 1509, 1513, 1517, 1524, 1569, 1616, 1636, 1644, 2906, 2931, 2938, 3029, 3030, 3034, 3039, 3041, 3057, 3083, 3084, 3087, 3088, 3092, 3112, 3121, 3121, 3126, 3136, 3137, 3140, 3164, 3173, 3198, 3273, 3489
Zero-point energy: 1100 kJ/mol
Entropy at 298.15 K (vibrations below 60 cm^-1 counted as 60): 651.4 J/(mol K)
Rotational constants (GHz): 0.446, 0.168, 0.163

CN(C)[C@H]1CNCN[C@H]1C(C)(C)C, C10H23N3:

Harmonic vibrations (cm^-1): 68, 99, 115, 159, 179, 222, 233, 243, 250, 274, 285, 294, 310, 322, 327, 355, 368, 392, 416, 445, 452, 510, 554, 607, 710, 770, 798, 819, 890, 901, 923, 945, 955, 958, 968, 983, 1028, 1044, 1053, 1064, 1073, 1118, 1135, 1140, 1162, 1174, 1190, 1214, 1239, 1251, 1283, 1285, 1303, 1312, 1328, 1354, 1373, 1384, 1392, 1393, 1420, 1421, 1429, 1446, 1472, 1477, 1480, 1486, 1489, 1493, 1497, 1500, 1505, 1506, 1514, 1515, 1518, 1521, 1534, 2929, 2942, 2945, 2970, 2991, 3021, 3025, 3031, 3043, 3064, 3072, 3072, 3090, 3092, 3092, 3096, 3112, 3118, 3126, 3138, 3143, 3517, 3538
Zero-point energy: 878 kJ/mol
Entropy at 298.15 K (vibrations below 60 cm^-1 counted as 60): 479.9 J/(mol K)
Rotational constants (GHz): 0.988, 0.740, 0.545

CN(C)[C@H]1CNc2noc(C(=O)C[C@H]3CN(C#N)[C@@H](B(O)O)O3)c21, C13H18BN5O5:

Harmonic vibrations (cm^-1): 28, 35, 49, 53, 68, 77, 89, 97, 106, 138, 142, 153, 168, 197, 198, 242, 245, 252, 288, 310, 329, 339, 352, 382, 391, 413, 429, 460, 485, 492, 522, 530, 534, 556, 564, 572, 588, 614, 635, 647, 692, 721, 745, 788, 810, 813, 835, 842, 879, 902, 927, 934, 941, 992, 1008, 1021, 1035, 1048, 1062, 1068, 1073, 1077, 1093, 1120, 1128, 1145, 1156, 1170, 1185, 1206, 1221, 1232, 1251, 1252, 1287, 1292, 1302, 1308, 1322, 1331, 1343, 1355, 1369, 1374, 1408, 1413, 1434, 1446, 1475, 1476, 1486, 1492, 1498, 1500, 1509, 1513, 1518, 1520, 1606, 1703, 1738, 2275, 2930, 2947, 2963, 2986, 3030, 3031, 3066, 3077, 3090, 3100, 3133, 3133, 3144, 3145, 3147, 3628, 3797, 3870
Zero-point energy: 871 kJ/mol
Entropy at 298.15 K (vibrations below 60 cm^-1 counted as 60): 653.7 J/(mol K)
Rotational constants (GHz): 0.350, 0.214, 0.180